# Computed enthalpies of isomers of C5H9NO3 (gas phase, 298.15 K, ±0.8 kJ/mol)

| isomer | ΔH relative to the lowest isomer listed (kJ/mol) |
| --- | --- |
| CO[C@@H]1NC(=O)[C@@H]1CO | 3 |
| CO[C@@H]1NC(=O)[C@H]1CO | 0 |